**Calculated proton affinities of COc1ccc(C(CN)CCO)cc1 (isolated molecules, 298.15 K, machine-learned potential, ±0.6 kcal/mol)**

ion formed: atom, proton affinity (kcal/mol)
COc1ccc(C(C[NH3+])CCO)cc1: N, 233.4
C[OH+]c1ccc(C(CN)CCO)cc1: O, 191.4